Calculated isomers (isolated molecules, 298.15 K)

**C7H14N2O2 (±0.9 kJ/mol)**

isomer               relative enthalpy (kJ/mol)
COC(=O)C/C=N\CN(C)C  12.1
COC(=O)C/C=N/CN(C)C  0.0

**C6H13NO2 (±1.7 kJ/mol)**

isomer                       relative enthalpy (kJ/mol)
CC(C)C[C@@H](C)[N+](=O)[O-]  274.6
COC[C@@H](C)NC(C)=O          53.6
COC(=O)[C@@H](C)CCN          40.1
CC(=O)N[C@@H](C)CCO          0.0

**C9H9NO3 (±2 kJ/mol)**

isomer                                  relative enthalpy (kJ/mol)
C#C[C@@]1([C@H](O)c2cnoc2)CCO1          527.6
O=[N+]([O-])[C@@H](c1ccccc1)[C@@H]1CO1  470.0
COc1ccc(/C=C/[N+](=O)[O-])cc1           434.2
CC(=O)Cc1cccc([N+](=O)[O-])c1           343.4
O=C(O)Cc1ncccc1[C@@H]1CO1               161.6
O=CCC(=O)OCc1ccncc1                     131.3
COC(=O)c1cc(C(C)=O)ccn1                 93.6
O=C[C@@H](O)NC(=O)c1ccccc1              77.5
NCOC(=O)c1cccc(C=O)c1                   69.2
CC(=O)Oc1cccc(C(C)=O)n1                 61.0
O=CN[C@@H](C(=O)O)c1ccccc1              17.9
Cc1ccc(N(C=O)C(=O)O)cc1                 0.0

**C6H9F2N (±0.8 kJ/mol)**

isomer           relative enthalpy (kJ/mol)
C=CCN/C=C\C(F)F  8.7
C=CCN/C=C/C(F)F  0.0

**C10H9BrO2 (±1 kJ/mol)**

isomer                  relative enthalpy (kJ/mol)
O=C(/C=C\Oc1ccccc1)CBr  4.8
O=C(/C=C/Oc1ccccc1)CBr  0.0

**C4H6O2S2 (±1.5 kJ/mol)**

isomer          relative enthalpy (kJ/mol)
CSC(=O)C(=O)SC  17.7
CSC(=S)CC(=O)O  0.0

**C9H16OS (±0.9 kJ/mol)**

isomer                              relative enthalpy (kJ/mol)
C[S@@](=O)[C@H]1CC[C@H](C2CC2)C1    1.9
C[S@@](=O)[C@@H]1CC[C@H](C2CC2)C1   1.8
C[S@@](=O)[C@H]1CC[C@@H](C2CC2)C1   0.5
C[S@@](=O)[C@@H]1CC[C@@H](C2CC2)C1  0.0

**C15H17NO (±1.1 kJ/mol)**

isomer                           relative enthalpy (kJ/mol)
C=C[C@@H](Cc1ccccc1)OC/C=C\CC#N  9.3
C=C[C@@H](Cc1ccccc1)OC/C=C/CC#N  0.0